# Bond dissociation enthalpies (calculated, gas phase, 298.15 K, from a machine-learned potential, ±0.5 kcal/mol)

## NS(=O)(=O)c1ccno1

{"bond": "C-H", "radicals_formed": "NS(=O)(=O)c1[c]cno1 + hydrogen atom, [H]", "bond_dissociation_enthalpy_kcal_per_mol": 123.1}
{"bond": "C-H", "radicals_formed": "NS(=O)(=O)c1c[c]no1 + hydrogen atom, [H]", "bond_dissociation_enthalpy_kcal_per_mol": 117.5}
{"bond": "N-H", "radicals_formed": "[NH]S(=O)(=O)c1ccno1 + hydrogen atom, [H]", "bond_dissociation_enthalpy_kcal_per_mol": 108.3}
{"bond": "C-S", "radicals_formed": "N[S](=O)=O + [c]1ccno1", "bond_dissociation_enthalpy_kcal_per_mol": 84.8}
{"bond": "N-S", "radicals_formed": "amino radical, [NH2] + O=[S](=O)c1ccno1", "bond_dissociation_enthalpy_kcal_per_mol": 80.0}

## NS(=O)(=O)c1ccns1

{"bond": "C-H", "radicals_formed": "NS(=O)(=O)c1[c]cns1 + hydrogen atom, [H]", "bond_dissociation_enthalpy_kcal_per_mol": 117.9}
{"bond": "C-H", "radicals_formed": "NS(=O)(=O)c1c[c]ns1 + hydrogen atom, [H]", "bond_dissociation_enthalpy_kcal_per_mol": 111.5}
{"bond": "N-H", "radicals_formed": "[NH]S(=O)(=O)c1ccns1 + hydrogen atom, [H]", "bond_dissociation_enthalpy_kcal_per_mol": 106.8}
{"bond": "C-S", "radicals_formed": "N[S](=O)=O + [c]1ccns1", "bond_dissociation_enthalpy_kcal_per_mol": 84.9}
{"bond": "N-S", "radicals_formed": "amino radical, [NH2] + O=[S](=O)c1ccns1", "bond_dissociation_enthalpy_kcal_per_mol": 77.9}

## NS(=O)(=O)c1ccoc1

{"bond": "C-H", "radicals_formed": "NS(=O)(=O)c1[c]occ1 + hydrogen atom, [H]", "bond_dissociation_enthalpy_kcal_per_mol": 122.2}
{"bond": "C-H", "radicals_formed": "NS(=O)(=O)c1[c]coc1 + hydrogen atom, [H]", "bond_dissociation_enthalpy_kcal_per_mol": 121.7}
{"bond": "C-H", "radicals_formed": "NS(=O)(=O)c1c[c]oc1 + hydrogen atom, [H]", "bond_dissociation_enthalpy_kcal_per_mol": 120.6}
{"bond": "N-H", "radicals_formed": "[NH]S(=O)(=O)c1ccoc1 + hydrogen atom, [H]", "bond_dissociation_enthalpy_kcal_per_mol": 106.1}
{"bond": "C-S", "radicals_formed": "N[S](=O)=O + [c]1ccoc1", "bond_dissociation_enthalpy_kcal_per_mol": 90.7}
{"bond": "N-S", "radicals_formed": "amino radical, [NH2] + O=[S](=O)c1ccoc1", "bond_dissociation_enthalpy_kcal_per_mol": 77.8}

## NS(=O)(=O)c1ccsc1

{"bond": "C-H", "radicals_formed": "NS(=O)(=O)c1[c]scc1 + hydrogen atom, [H]", "bond_dissociation_enthalpy_kcal_per_mol": 120.3}
{"bond": "C-H", "radicals_formed": "NS(=O)(=O)c1c[c]sc1 + hydrogen atom, [H]", "bond_dissociation_enthalpy_kcal_per_mol": 118.1}
{"bond": "C-H", "radicals_formed": "NS(=O)(=O)c1[c]csc1 + hydrogen atom, [H]", "bond_dissociation_enthalpy_kcal_per_mol": 117.2}
{"bond": "N-H", "radicals_formed": "[NH]S(=O)(=O)c1ccsc1 + hydrogen atom, [H]", "bond_dissociation_enthalpy_kcal_per_mol": 106.0}
{"bond": "C-S", "radicals_formed": "N[S](=O)=O + [c]1ccsc1", "bond_dissociation_enthalpy_kcal_per_mol": 87.0}
{"bond": "N-S", "radicals_formed": "amino radical, [NH2] + O=[S](=O)c1ccsc1", "bond_dissociation_enthalpy_kcal_per_mol": 77.0}

## NS(=O)(=O)c1cocn1

{"bond": "C-H", "radicals_formed": "NS(=O)(=O)c1[c]ocn1 + hydrogen atom, [H]", "bond_dissociation_enthalpy_kcal_per_mol": 123.8}
{"bond": "C-H", "radicals_formed": "NS(=O)(=O)c1co[c]n1 + hydrogen atom, [H]", "bond_dissociation_enthalpy_kcal_per_mol": 119.9}
{"bond": "N-H", "radicals_formed": "[NH]S(=O)(=O)c1cocn1 + hydrogen atom, [H]", "bond_dissociation_enthalpy_kcal_per_mol": 107.8}
{"bond": "C-S", "radicals_formed": "N[S](=O)=O + [c]1cocn1", "bond_dissociation_enthalpy_kcal_per_mol": 88.4}
{"bond": "N-S", "radicals_formed": "amino radical, [NH2] + O=[S](=O)c1cocn1", "bond_dissociation_enthalpy_kcal_per_mol": 79.7}

## NS(=O)(=O)c1csnn1

{"bond": "C-H", "radicals_formed": "NS(=O)(=O)c1[c]snn1 + hydrogen atom, [H]", "bond_dissociation_enthalpy_kcal_per_mol": 120.8}
{"bond": "N-H", "radicals_formed": "[NH]S(=O)(=O)c1csnn1 + hydrogen atom, [H]", "bond_dissociation_enthalpy_kcal_per_mol": 107.8}
{"bond": "C-S", "radicals_formed": "N[S](=O)=O + [c]1csnn1", "bond_dissociation_enthalpy_kcal_per_mol": 84.2}
{"bond": "N-S", "radicals_formed": "amino radical, [NH2] + O=[S](=O)c1csnn1", "bond_dissociation_enthalpy_kcal_per_mol": 79.3}

## NS(=O)(=O)c1ncco1

{"bond": "C-H", "radicals_formed": "NS(=O)(=O)c1nc[c]o1 + hydrogen atom, [H]", "bond_dissociation_enthalpy_kcal_per_mol": 122.0}
{"bond": "C-H", "radicals_formed": "NS(=O)(=O)c1n[c]co1 + hydrogen atom, [H]", "bond_dissociation_enthalpy_kcal_per_mol": 119.8}
{"bond": "N-H", "radicals_formed": "[NH]S(=O)(=O)c1ncco1 + hydrogen atom, [H]", "bond_dissociation_enthalpy_kcal_per_mol": 108.8}
{"bond": "C-S", "radicals_formed": "N[S](=O)=O + [c]1ncco1", "bond_dissociation_enthalpy_kcal_per_mol": 84.0}
{"bond": "N-S", "radicals_formed": "amino radical, [NH2] + O=[S](=O)c1ncco1", "bond_dissociation_enthalpy_kcal_per_mol": 82.4}

## NS(=O)(=O)c1nccs1

{"bond": "C-H", "radicals_formed": "NS(=O)(=O)c1nc[c]s1 + hydrogen atom, [H]", "bond_dissociation_enthalpy_kcal_per_mol": 118.8}
{"bond": "C-H", "radicals_formed": "NS(=O)(=O)c1n[c]cs1 + hydrogen atom, [H]", "bond_dissociation_enthalpy_kcal_per_mol": 115.2}
{"bond": "N-H", "radicals_formed": "[NH]S(=O)(=O)c1nccs1 + hydrogen atom, [H]", "bond_dissociation_enthalpy_kcal_per_mol": 108.7}
{"bond": "C-S", "radicals_formed": "N[S](=O)=O + [c]1nccs1", "bond_dissociation_enthalpy_kcal_per_mol": 80.2}
{"bond": "N-S", "radicals_formed": "amino radical, [NH2] + O=[S](=O)c1nccs1", "bond_dissociation_enthalpy_kcal_per_mol": 79.2}